# Proton affinities (calculated, isolated molecules, 298.15 K, ±0.02 eV)

## O=[N+]([O-])C1(CCCc2cnc(Cl)nc2)CC2CCCCC2CCO1

| ion formed | atom | proton affinity (eV) |
| --- | --- | --- |
| O=[N+]([O-])C1(CCCc2cnc(Cl)[nH+]c2)CC2CCCCC2CCO1 | N | 9.291 |
| O=[N+]([O-])C1(CCCc2cnc(Cl)nc2)CC2CCCCC2CC[OH+]1 | O | 8.208 |

## CCc1nc(C(C)(C)C)co1

| ion formed | atom | proton affinity (eV) |
| --- | --- | --- |
| CCc1[nH+]c(C(C)(C)C)co1 | N | 9.739 |

## CC(C)(C)C1CCC1CN

| ion formed | atom | proton affinity (eV) |
| --- | --- | --- |
| CC(C)(C)C1CCC1C[NH3+] | N | 9.688 |

## C=C(C)B(O)O

| ion formed | atom | proton affinity (eV) |
| --- | --- | --- |
| C=C(C)B(O)[OH2+] | O | 7.889 |

## O=C(Nc1cccc(Cl)c1)c1nnc[nH]1

| ion formed | atom | proton affinity (eV) |
| --- | --- | --- |
| O=C(Nc1cccc(Cl)c1)c1n[nH+]c[nH]1 | N | 9.318 |
| O=C(Nc1cccc(Cl)c1)c1[nH]cn[nH+]1 | N | 9.083 |
| [OH+]=C(Nc1cccc(Cl)c1)c1nnc[nH]1 | O | 8.791 |

## O=Cc1ccnnn1

| ion formed | atom | proton affinity (eV) |
| --- | --- | --- |
| O=Cc1ccn[nH+]n1 | N | 8.834 |
| O=Cc1cc[nH+]nn1 | N | 8.691 |
| O=Cc1ccnn[nH+]1 | N | 8.687 |
| [OH+]=Cc1ccnnn1 | O | 7.851 |